# Isomers of C6H7F2N, computed (gas phase, 298.15 K, machine-learned potential, ±0.19 kcal/mol)

| isomer | ΔH relative to the lowest isomer listed (kcal/mol) |
| --- | --- |
| CC#C[C@@H]1C[N@@]1C(F)F | 0.0 |
| CC#C[C@@H]1C[N@]1C(F)F | 0.9 |